Effects of one substituent, computed (gas phase, 298.15 K, machine-learned potential, ±2 kJ/mol)

Bond dissociation enthalpy

| substituent | molecule | product | bond dissociation enthalpy (kJ/mol) |
| --- | --- | --- | --- |
| bromo | CCc1cccc(CCBr)c1 | CCc1cccc([CH]CBr)c1 + [H] | 363 |
| methylthio | CCc1cccc(CCSC)c1 | CCc1cccc([CH]CSC)c1 + [H] | 364 |
| H | CCc1cccc(CC)c1 | C[CH]c1cccc(CC)c1 + [H] | 366 |
| tert-butyl | CCc1cccc(CCC(C)(C)C)c1 | CCc1cccc([CH]CC(C)(C)C)c1 + [H] | 366 |
| isopropyl | CCc1cccc(CCC(C)C)c1 | CCc1cccc([CH]CC(C)C)c1 + [H] | 366 |
| dimethylamino | CCc1cccc(CCN(C)C)c1 | CCc1cccc([CH]CN(C)C)c1 + [H] | 368 |
| mercapto | CCc1cccc(CCS)c1 | CCc1cccc([CH]CS)c1 + [H] | 368 |
| ethyl | CCCCc1cccc(CC)c1 | CCC[CH]c1cccc(CC)c1 + [H] | 368 |
| vinyl | C=CCCc1cccc(CC)c1 | C=CC[CH]c1cccc(CC)c1 + [H] | 368 |
| methyl | CCCc1cccc(CC)c1 | CC[CH]c1cccc(CC)c1 + [H] | 368 |
| formyl | CCc1cccc(CCC=O)c1 | CCc1cccc([CH]CC=O)c1 + [H] | 369 |
| methylsulfonyl | CCc1cccc(CCS(C)(=O)=O)c1 | CCc1cccc([CH]CS(C)(=O)=O)c1 + [H] | 369 |
| carbamoyl | CCc1cccc(CCC(N)=O)c1 | CCc1cccc([CH]CC(N)=O)c1 + [H] | 369 |
| chloro | CCc1cccc(CCCl)c1 | CCc1cccc([CH]CCl)c1 + [H] | 369 |
| aminomethyl | CCc1cccc(CCCN)c1 | CCc1cccc([CH]CCN)c1 + [H] | 370 |
| acetyl | CCc1cccc(CCC(C)=O)c1 | CCc1cccc([CH]CC(C)=O)c1 + [H] | 371 |
| benzyl | CCc1cccc(CCCc2ccccc2)c1 | CCc1cccc([CH]CCc2ccccc2)c1 + [H] | 371 |
| cyclopropyl | CCc1cccc(CCC2CC2)c1 | CCc1cccc([CH]CC2CC2)c1 + [H] | 371 |
| hydroxymethyl | CCc1cccc(CCCO)c1 | CCc1cccc([CH]CCO)c1 + [H] | 371 |
| ethynyl | C#CCCc1cccc(CC)c1 | C#CC[CH]c1cccc(CC)c1 + [H] | 372 |
| trifluoromethyl | CCc1cccc(CCC(F)(F)F)c1 | CCc1cccc([CH]CC(F)(F)F)c1 + [H] | 372 |
| carboxy | CCc1cccc(CCC(=O)O)c1 | CCc1cccc([CH]CC(=O)O)c1 + [H] | 373 |
| methoxy | CCc1cccc(CCOC)c1 | CCc1cccc([CH]COC)c1 + [H] | 373 |
| amino | CCc1cccc(CCN)c1 | CCc1cccc([CH]CN)c1 + [H] | 374 |
| methoxycarbonyl | CCc1cccc(CCC(=O)OC)c1 | CCc1cccc([CH]CC(=O)OC)c1 + [H] | 374 |
| nitro | CCc1cccc(CC[N+](=O)[O-])c1 | CCc1cccc([CH]C[N+](=O)[O-])c1 + [H] | 374 |
| acetoxy | CCc1cccc(CCOC(C)=O)c1 | CCc1cccc([CH]COC(C)=O)c1 + [H] | 375 |
| cyano | CCc1cccc(CCC#N)c1 | CCc1cccc([CH]CC#N)c1 + [H] | 375 |
| fluoro | CCc1cccc(CCF)c1 | CCc1cccc([CH]CF)c1 + [H] | 376 |
| hydroxy | CCc1cccc(CCO)c1 | CCc1cccc([CH]CO)c1 + [H] | 378 |
| acetamido | CCc1cccc(CCNC(C)=O)c1 | CCc1cccc([CH]CNC(C)=O)c1 + [H] | 378 |
| phenyl | CCc1cccc(CCc2ccccc2)c1 | CCc1cccc([CH]Cc2ccccc2)c1 + [H] | 380 |

| substituent | molecule | product | bond dissociation enthalpy (kJ/mol) |
| --- | --- | --- | --- |
| silyl | OCc1ccc([SiH3])[nH]1 | OCc1c[c]c([SiH3])[nH]1 + [H] | 496 |
| 2-oxopropyl | CC(=O)Cc1ccc(CO)[nH]1 | CC(=O)Cc1[c]cc(CO)[nH]1 + [H] | 498 |
| isopropyl | CC(C)c1ccc(CO)[nH]1 | CC(C)c1[c]cc(CO)[nH]1 + [H] | 499 |
| ethyl | CCc1ccc(CO)[nH]1 | CCc1[c]cc(CO)[nH]1 + [H] | 499 |
| aminomethyl | NCc1ccc(CO)[nH]1 | NCc1[c]cc(CO)[nH]1 + [H] | 499 |
| benzyl | OCc1ccc(Cc2ccccc2)[nH]1 | OCc1c[c]c(Cc2ccccc2)[nH]1 + [H] | 499 |
| methyl | Cc1ccc(CO)[nH]1 | Cc1[c]cc(CO)[nH]1 + [H] | 499 |
| hydroxymethyl | OCc1ccc(CO)[nH]1 | OCc1[c]cc(CO)[nH]1 + [H] | 499 |
| H | OCc1ccc[nH]1 | OCc1c[c]c[nH]1 + [H] | 500 |
| oxiranyl | OCc1ccc(C2CO2)[nH]1 | OCc1c[c]c(C2CO2)[nH]1 + [H] | 500 |
| formyl | O=Cc1ccc(CO)[nH]1 | O=Cc1[c]cc(CO)[nH]1 + [H] | 501 |
| mercapto | OCc1ccc(S)[nH]1 | OCc1c[c]c(S)[nH]1 + [H] | 502 |
| methoxycarbonyl | COC(=O)c1ccc(CO)[nH]1 | COC(=O)c1[c]cc(CO)[nH]1 + [H] | 503 |
| carboxy | O=C(O)c1ccc(CO)[nH]1 | O=C(O)c1[c]cc(CO)[nH]1 + [H] | 503 |
| methylsulfonyl | CS(=O)(=O)c1ccc(CO)[nH]1 | CS(=O)(=O)c1[c]cc(CO)[nH]1 + [H] | 504 |
| fluoro | OCc1ccc(F)[nH]1 | OCc1c[c]c(F)[nH]1 + [H] | 507 |

Loss of water

| substituent | molecule | product | reaction enthalpy (kJ/mol) |
| --- | --- | --- | --- |
| methylthio | CSCC(O)(C#N)OC(C)=O | CSC=C(C#N)OC(C)=O + O | 59 |
| 4-chlorophenyl | CC(=O)OC(O)(C#N)Cc1ccc(Cl)cc1 | CC(=O)OC(C#N)=Cc1ccc(Cl)cc1 + O | 64 |
| cyclobutyl | CC(=O)OC(O)(C#N)CC1CCC1 | CC(=O)OC(C#N)=CC1CCC1 + O | 66 |
| trimethylsilyl | CC(=O)OC(O)(C#N)C[Si](C)(C)C | CC(=O)OC(C#N)=C[Si](C)(C)C + O | 68 |
| 4-pyridyl | CC(=O)OC(O)(C#N)Cc1ccncc1 | CC(=O)OC(C#N)=Cc1ccncc1 + O | 68 |
| propargyl | C#CCCC(O)(C#N)OC(C)=O | C#CCC=C(C#N)OC(C)=O + O | 75 |
| H | CC(=O)OC(C)(O)C#N | C=C(C#N)OC(C)=O + O | 82 |